Geometry and vibrations of COCC(=O)OCC#N, C5H7NO3 (calculated, isolated molecules, Å, at the energy minimum):

Vibrational wavenumbers, cm⁻¹: 39, 62, 74, 139, 170, 235, 249, 323, 347, 369, 454, 572, 614, 708, 882, 930, 966, 1043, 1048, 1062, 1174, 1184, 1210, 1246, 1313, 1321, 1397, 1420, 1467, 1478, 1488, 1500, 1522, 1833, 2302, 3005, 3015, 3097, 3098, 3108, 3158, 3162
Zero-point energy: 321.7 kJ/mol
Entropy at 298.15 K (vibrations below 60 cm^-1 counted as 60): 410.1 J/(mol K)
Rotational constants (GHz): 3.572, 0.857, 0.777

16
COCC(=O)OCC#N C5H7NO3
C 1.7800 -1.9275 0.6465
O 1.4940 -1.6258 -0.7095
C 1.0994 -0.3080 -0.9006
C -0.3201 -0.0366 -0.4453
O -1.0544 -0.7952 0.1179
O -0.6641 1.2373 -0.7731
C -1.9679 1.6211 -0.3502
C -1.9756 1.9825 1.0728
N -1.9752 2.2907 2.1862
H 0.8914 -1.8322 1.2696
H 2.5681 -1.2711 1.0261
H 2.1281 -2.9548 0.6685
H 1.1555 -0.0886 -1.9658
H 1.7534 0.4028 -0.3809
H -2.2337 2.4896 -0.9438
H -2.6789 0.8158 -0.5183